Geometry, calculated (gas phase, Å, at the energy minimum)

**NS(=O)(=O)[C@@H]1CCCC[C@@H]2OCC[C@H]21, C9H17NO3S**

31
NS(=O)(=O)[C@@H]1CCCC[C@@H]2OCC[C@H]21 C9H17NO3S
N -0.056 -0.904 3.535
S -0.346 0.296 2.442
O -1.684 0.753 2.662
O 0.759 1.204 2.494
C -0.295 -0.564 0.874
C 1.077 -1.221 0.668
C 2.171 -0.346 0.048
C 2.159 -0.353 -1.480
C 0.996 0.393 -2.121
C -0.372 -0.056 -1.641
O -1.367 0.501 -2.502
C -2.353 1.192 -1.737
C -2.237 0.641 -0.331
C -0.729 0.414 -0.222
H 0.794 -0.728 4.050
H -0.854 -1.027 4.142
H -1.053 -1.343 0.984
H 1.410 -1.615 1.628
H 0.924 -2.095 0.031
H 3.135 -0.734 0.381
H 2.104 0.672 0.433
H 2.151 -1.393 -1.821
H 3.090 0.082 -1.846
H 1.029 0.259 -3.203
H 1.084 1.466 -1.930
H -0.448 -1.149 -1.704
H -2.146 2.266 -1.755
H -3.323 1.017 -2.197
H -2.626 1.309 0.431
H -2.759 -0.315 -0.253
H -0.236 1.377 -0.057

Rotational constants (GHz): 0.934, 0.527, 0.380

**NS(=O)(=O)[C@@H]1CCCC[C@H]2OCC[C@@H]12, C9H17NO3S**

31
NS(=O)(=O)[C@@H]1CCCC[C@H]2OCC[C@@H]12 C9H17NO3S
N 3.530 0.447 0.008
S 2.175 1.377 0.144
O 2.117 2.233 -1.001
O 2.170 1.914 1.470
C 0.853 0.179 0.000
C 0.953 -0.524 -1.360
C 0.481 -1.975 -1.308
C -1.021 -2.159 -1.138
C -1.628 -1.441 0.062
C -1.732 0.068 -0.115
O -2.763 0.546 0.754
C -2.258 1.572 1.601
C -0.768 1.323 1.677
C -0.476 0.900 0.237
H 4.069 0.709 -0.805
H 4.072 0.494 0.858
H 1.052 -0.531 0.807
H 0.388 0.046 -2.100
H 1.991 -0.522 -1.691
H 1.006 -2.480 -0.493
H 0.792 -2.472 -2.229
H -1.529 -1.810 -2.042
H -1.233 -3.227 -1.060
H -1.083 -1.678 0.980
H -2.650 -1.793 0.209
H -2.039 0.272 -1.146
H -2.770 1.497 2.557
H -2.464 2.555 1.167
H -0.553 0.500 2.362
H -0.197 2.190 1.991
H -0.486 1.791 -0.397

Rotational constants (GHz): 0.903, 0.522, 0.372

**NS(=O)(=O)[C@@H]1CCCC[C@@H]2OCCC[C@@]21S, C10H19NO3S2**

35
NS(=O)(=O)[C@@H]1CCCC[C@@H]2OCCC[C@@]21S C10H19NO3S2
N 1.718 3.051 -1.357
S 1.795 2.022 -0.070
O 3.122 1.479 -0.036
O 1.271 2.721 1.061
C 0.628 0.745 -0.579
C -0.774 1.380 -0.590
C -1.612 0.910 -1.775
C -2.120 -0.518 -1.650
C -1.041 -1.562 -1.383
C -0.433 -1.534 0.017
O -1.458 -1.294 0.961
C -1.090 -1.765 2.257
C 0.379 -1.473 2.564
C 0.816 -0.254 1.769
C 0.755 -0.549 0.257
S 2.194 -1.554 -0.286
H 1.439 3.975 -1.059
H 2.591 3.057 -1.863
H 0.940 0.529 -1.603
H -1.280 1.160 0.349
H -0.677 2.462 -0.648
H -2.467 1.579 -1.883
H -1.017 1.017 -2.687
H -2.636 -0.789 -2.573
H -2.855 -0.572 -0.848
H -1.487 -2.549 -1.512
H -0.232 -1.490 -2.115
H -0.024 -2.535 0.204
H -1.302 -2.836 2.326
H -1.745 -1.238 2.949
H 0.504 -1.301 3.632
H 1.011 -2.321 2.299
H 0.152 0.583 1.995
H 1.824 0.056 2.042
H 3.114 -0.591 -0.165

Rotational constants (GHz): 0.608, 0.401, 0.334

**NS(=O)(=O)[C@@H]1CCCC[C@H]2OCCC[C@]12S, C10H19NO3S2**

35
NS(=O)(=O)[C@@H]1CCCC[C@H]2OCCC[C@]12S C10H19NO3S2
N 1.209 1.458 3.326
S 1.758 1.008 1.837
O 2.295 2.166 1.194
O 2.549 -0.169 2.028
C 0.230 0.564 1.009
C -0.374 -0.670 1.697
C -1.902 -0.606 1.765
C -2.643 -0.806 0.447
C -2.149 0.064 -0.705
C -0.746 -0.334 -1.140
O -0.676 -0.312 -2.555
C 0.484 -0.995 -3.016
C 1.755 -0.353 -2.493
C 1.715 -0.196 -0.977
C 0.413 0.490 -0.531
S 0.347 2.219 -1.164
H 1.307 2.455 3.458
H 1.673 0.928 4.049
H -0.411 1.422 1.222
H -0.002 -0.706 2.720
H -0.025 -1.586 1.219
H -2.247 -1.358 2.476
H -2.174 0.365 2.189
H -2.562 -1.853 0.144
H -3.704 -0.615 0.616
H -2.186 1.124 -0.445
H -2.799 -0.076 -1.568
H -0.572 -1.374 -0.829
H 0.426 -2.042 -2.691
H 0.438 -0.968 -4.102
H 1.880 0.628 -2.953
H 2.612 -0.963 -2.780
H 2.580 0.374 -0.644
H 1.767 -1.178 -0.496
H -0.266 1.893 -2.309

Rotational constants (GHz): 0.615, 0.404, 0.316

**NS(=O)(=O)[C@@H]1CCCCC[C@H]1C#C[C@@H]1CCCCO1, C14H23NO3S**

42
NS(=O)(=O)[C@@H]1CCCCC[C@H]1C#C[C@@H]1CCCCO1 C14H23NO3S
N 0.614 1.468 -1.936
S -0.805 0.823 -2.407
O -0.729 0.723 -3.831
O -1.841 1.576 -1.771
C -0.900 -0.865 -1.769
C -1.882 -1.682 -2.611
C -3.361 -1.340 -2.464
C -3.906 -1.450 -1.033
C -3.217 -2.525 -0.193
C -1.761 -2.210 0.239
C -1.211 -0.863 -0.256
C -0.013 -0.479 0.491
C 1.002 -0.116 1.035
C 2.216 0.480 1.587
C 1.985 1.118 2.952
C 3.253 1.825 3.418
C 3.733 2.791 2.342
C 3.867 2.064 1.017
O 2.641 1.452 0.632
H 1.402 1.073 -2.427
H 0.763 1.510 -0.935
H 0.101 -1.273 -1.927
H -1.725 -2.729 -2.341
H -1.590 -1.583 -3.655
H -3.907 -2.035 -3.106
H -3.551 -0.340 -2.854
H -3.837 -0.485 -0.532
H -4.971 -1.680 -1.081
H -3.812 -2.692 0.705
H -3.236 -3.467 -0.745
H -1.706 -2.191 1.327
H -1.082 -3.002 -0.083
H -1.959 -0.092 -0.073
H 2.999 -0.286 1.677
H 1.676 0.347 3.658
H 1.165 1.832 2.856
H 3.073 2.347 4.357
H 4.032 1.081 3.610
H 4.693 3.233 2.611
H 3.014 3.605 2.225
H 4.124 2.743 0.208
H 4.647 1.295 1.086

Rotational constants (GHz): 0.639, 0.185, 0.155